Electron affinities of radicals (computed, gas phase, 298.15 K, ±2 kJ/mol)

radical	anion	electron affinity (kJ/mol)
CS(=O)(=O)[C]1NC2CCN(CCO)C12	CS(=O)(=O)[C-]1NC2CCN(CCO)C12	169
CS(=O)(=O)C1[N]C2CCN(CCO)C21	CS(=O)(=O)C1[N-]C2CCN(CCO)C21	184
[CH2]S(=O)(=O)C1NC2CCN(CCO)C21	[CH2-]S(=O)(=O)C1NC2CCN(CCO)C21	257
CS(=O)(=O)C1NC2CCN(CC[O])C21	CS(=O)(=O)C1NC2CCN(CC[O-])C21	270